# Calculated tautomeric equilibria (isolated molecules, 298.15 K, machine-learned potential, ±0.6 kcal/mol)

tautomer A	tautomer B	ΔH (A to B) (kcal/mol)	ΔG (A to B) (kcal/mol)
O=C1CC(=CO)CCN1Cc1ccccc1	O=CC1CCN(Cc2ccccc2)C(=O)C1	-7.3	-7.4
OC=C1C=C(O)N(Cc2ccccc2)CC1	O=CC1CCN(Cc2ccccc2)C(=O)C1	-26.3	-26.6
O=CC1C=C(O)N(Cc2ccccc2)CC1	O=CC1CCN(Cc2ccccc2)C(=O)C1	-22.5	-22.9
CC(O)=CCCC(O)Cl	CC(=O)CCCC(O)Cl	-8.4	-9.3
C=C(O)CCCC(O)Cl	CC(=O)CCCC(O)Cl	-12.9	-12.9
O=C(O)N1CCC(Br)C=C1O	O=C(O)N1CCC(Br)CC1=O	-15.7	-15.5
C=C(O)CCSSC	CSSCCC(C)=O	-13.2	-12.8
CSSCC=C(C)O	CSSCCC(C)=O	-9.4	-9.4
CC=C(O)Nc1cccc(C(N)=O)c1	CCC(=O)Nc1cccc(C(N)=O)c1	-23.8	-24.0
CCC(=O)Nc1cccc(C(=N)O)c1	CCC(=O)Nc1cccc(C(N)=O)c1	-11.8	-12.2
CCC(O)=Nc1cccc(C(=N)O)c1	CCC(=O)Nc1cccc(C(N)=O)c1	-22.6	-23.4
CCC(O)=Nc1cccc(C(N)=O)c1	CCC(=O)Nc1cccc(C(N)=O)c1	-11.9	-12.2
CC(C)(C)c1coc(=S)[nH]1	CC(C)(C)c1coc(S)n1	1.8	1.4